Computed reaction enthalpies from bond strengths (gas phase, 298.15 K, bond dissociation enthalpies in kJ/mol, from a machine-learned potential, ±2 kJ/mol)

C#CCC(=C)C=Cc1ccco1 + chloromethane, CCl → methane, C + C#CCC(=C)C=Cc1ccc(Cl)o1; broken H-C in C#CCC(=C)C=Cc1ccco1 501.3, C-Cl in chloromethane, CCl 349.7; formed H-C in methane, C 438.0, C-Cl in C#CCC(=C)C=Cc1ccc(Cl)o1 421.7; ΔH 851.0 - 859.7 = -8.7 kJ/mol